Conformers, computed (isolated molecules, atoms numbered as in the SMILES, hydrogens last, from a machine-learned potential, ±0.004 eV):

NC[C@H]1NCN[C@H]2CC[C@H]12:

| conformer | shape | ΔE (eV) |
| --- | --- | --- |
| 1 | H11-N1-C2-C3 -171°; N1-C2-C3-N4 65°; C2 on C3 equatorial; C8 on C7 equatorial; C9 on C10 equatorial | 0.000 |
| 2 | H11-N1-C2-C3 68°; N1-C2-C3-N4 62°; C2 on C3 equatorial; C8 on C7 equatorial; C9 on C10 equatorial | 0.006 |
| 3 | H11-N1-C2-C3 -176°; N1-C2-C3-N4 177°; C2 on C3 equatorial; C8 on C7 equatorial; C9 on C10 equatorial | 0.035 |
| 4 | H11-N1-C2-C3 -62°; N1-C2-C3-N4 178°; C2 on C3 equatorial; C8 on C7 equatorial; C9 on C10 equatorial | 0.038 |
| 5 | H11-N1-C2-C3 89°; N1-C2-C3-N4 -53°; C2 on C3 equatorial; C8 on C7 equatorial; C9 on C10 equatorial | 0.040 |

NC[C@H]1NCN[C@@H]2CC[C@H]12:

| conformer | shape | ΔE (eV) |
| --- | --- | --- |
| 1 | H11-N1-C2-C3 -53°; N1-C2-C3-N4 65°; C2 on C3 equatorial; C8 on C7 axial; C9 on C10 axial | 0.000 |
| 2 | H11-N1-C2-C3 69°; N1-C2-C3-N4 61°; C2 on C3 equatorial; C8 on C7 axial; C9 on C10 axial | 0.006 |
| 3 | H11-N1-C2-C3 -83°; N1-C2-C3-N4 -60°; C2 on C3 equatorial; C8 on C7 axial; C9 on C10 axial | 0.052 |
| 4 | H11-N1-C2-C3 70°; N1-C2-C3-N4 54° | 0.054 |
| 5 | H11-N1-C2-C3 57°; N1-C2-C3-N4 178°; C2 on C3 equatorial; C8 on C7 axial; C9 on C10 axial | 0.076 |

NC[C@H]1NCN[C@@H]2CC[C@@H]12:

| conformer | shape | ΔE (eV) |
| --- | --- | --- |
| 1 | H11-N1-C2-C3 -171°; N1-C2-C3-N4 62°; C2 on C3 axial; C8 on C7 equatorial; C9 on C10 equatorial | 0.000 |
| 2 | H11-N1-C2-C3 -171°; N1-C2-C3-N4 60°; C2 on C3 axial; C8 on C7 equatorial; C9 on C10 equatorial | 0.032 |
| 3 | H11-N1-C2-C3 -67°; N1-C2-C3-N4 170°; C2 on C3 axial; C8 on C7 equatorial; C9 on C10 equatorial | 0.052 |
| 4 | H11-N1-C2-C3 -73°; N1-C2-C3-N4 55° | 0.083 |
| 5 | H11-N1-C2-C3 -63°; N1-C2-C3-N4 170°; C2 on C3 axial; C8 on C7 equatorial; C9 on C10 equatorial | 0.103 |

NC[C@H]1NCNC[C@H]1C=O:

| conformer | shape | ΔE (eV) |
| --- | --- | --- |
| 1 | H11-N1-C2-C3 167°; N1-C2-C3-N4 177°; C7-C8-C9-O10 119°; C2 on C3 equatorial; C9 on C8 axial | 0.000 |
| 2 | H11-N1-C2-C3 -173°; N1-C2-C3-N4 66°; C7-C8-C9-O10 -132°; C2 on C3 equatorial; C9 on C8 axial | 0.042 |
| 3 | H11-N1-C2-C3 -53°; N1-C2-C3-N4 -179°; C7-C8-C9-O10 -160°; C2 on C3 equatorial; C9 on C8 axial | 0.047 |
| 4 | H11-N1-C2-C3 69°; N1-C2-C3-N4 58°; C7-C8-C9-O10 2°; C2 on C3 axial; C9 on C8 equatorial | 0.090 |
| 5 | H11-N1-C2-C3 76°; N1-C2-C3-N4 58°; C7-C8-C9-O10 140°; C2 on C3 axial; C9 on C8 equatorial | 0.100 |

NC[C@H]1NCO[C@H]2OCSCC[C@H]21:

| conformer | shape | ΔE (eV) |
| --- | --- | --- |
| 1 | H14-N1-C2-C3 -56°; N1-C2-C3-N4 59°; C2 on C3 axial; O8 on C7 axial; C12 on C13 equatorial | 0.000 |
| 2 | H14-N1-C2-C3 -71°; N1-C2-C3-N4 143°; C2 on C3 axial; O8 on C7 axial; C12 on C13 equatorial | 0.076 |
| 3 | H14-N1-C2-C3 -59°; N1-C2-C3-N4 -65°; C2 on C3 axial; O8 on C7 axial; C12 on C13 equatorial; hydrogen bond N1-H···O8 2.15 Å | 0.090 |
| 4 | H14-N1-C2-C3 -164°; N1-C2-C3-N4 141°; C2 on C3 axial; O8 on C7 axial; C12 on C13 equatorial | 0.129 |
| 5 | H14-N1-C2-C3 -168°; N1-C2-C3-N4 66° | 0.204 |

NC[C@H]1NCO[C@@H]2OCSCC[C@@H]21:

| conformer | shape | ΔE (eV) |
| --- | --- | --- |
| 1 | H14-N1-C2-C3 -82°; N1-C2-C3-N4 -64°; C2 on C3 equatorial; O8 on C7 axial; C12 on C13 equatorial | 0.000 |
| 2 | H14-N1-C2-C3 72°; N1-C2-C3-N4 58°; C2 on C3 equatorial; O8 on C7 axial; C12 on C13 equatorial | 0.029 |
| 3 | H14-N1-C2-C3 -154°; N1-C2-C3-N4 -59°; C2 on C3 equatorial; O8 on C7 axial; C12 on C13 equatorial | 0.042 |
| 4 | H14-N1-C2-C3 -69°; N1-C2-C3-N4 152°; C2 on C3 equatorial; O8 on C7 axial; C12 on C13 equatorial | 0.084 |
| 5 | H14-N1-C2-C3 44°; N1-C2-C3-N4 -62°; C2 on C3 equatorial; O8 on C7 axial; C12 on C13 equatorial | 0.149 |